**Conformers, calculated (gas phase, atoms numbered as in the SMILES, hydrogens last, ±0.4 kJ/mol)**

C[Si](C)(C)C1([Si](C)(C)C)C[C@@H](Cl)NCC[C@@H](CCO)[C@@H]1Cl:

conformer: shape | ΔE (kJ/mol)
1: C1-Si2-C5-Si6 -37°; Si2-C5-Si6-C7 75°; C15-C16-C17-C18 -62°; C16-C17-C18-O19 -55°; C17-C18-O19-H53 -58° | 0.0
2: C1-Si2-C5-Si6 78°; Si2-C5-Si6-C7 -48°; C15-C16-C17-C18 78°; C16-C17-C18-O19 -50°; C17-C18-O19-H53 -69° | 3.4
3: C1-Si2-C5-Si6 -165°; Si2-C5-Si6-C7 -45°; C15-C16-C17-C18 -83°; C16-C17-C18-O19 60°; C17-C18-O19-H53 177° | 4.2
4: C1-Si2-C5-Si6 40°; Si2-C5-Si6-C7 169°; C15-C16-C17-C18 -75°; C16-C17-C18-O19 -64°; C17-C18-O19-H53 -68° | 13.1
5: C1-Si2-C5-Si6 -159°; Si2-C5-Si6-C7 74°; C15-C16-C17-C18 -136°; C16-C17-C18-O19 178°; C17-C18-O19-H53 -60° | 13.1

C[Si](C)(C)C1([Si](C)(C)C)C[C@@H](Cl)NCC[C@@H](CCO)[C@H]1Cl:

1: C1-Si2-C5-Si6 87°; Si2-C5-Si6-C7 -51°; C15-C16-C17-C18 -164°; C16-C17-C18-O19 59°; C17-C18-O19-H53 173° | 0.0
2: C1-Si2-C5-Si6 -159°; Si2-C5-Si6-C7 79°; C15-C16-C17-C18 -67°; C16-C17-C18-O19 -60°; C17-C18-O19-H53 -176° | 5.1
3: C1-Si2-C5-Si6 -36°; Si2-C5-Si6-C7 -50°; C15-C16-C17-C18 -158°; C16-C17-C18-O19 178°; C17-C18-O19-H53 60° | 7.7
4: C1-Si2-C5-Si6 -36°; Si2-C5-Si6-C7 -169°; C15-C16-C17-C18 70°; C16-C17-C18-O19 -177°; C17-C18-O19-H53 -178° | 9.6
5: C1-Si2-C5-Si6 76°; Si2-C5-Si6-C7 80°; C15-C16-C17-C18 -83°; C16-C17-C18-O19 60°; C17-C18-O19-H53 177° | 9.6